**Enthalpies of isomers (calculated, gas phase, 298.15 K, ±0.3 kcal/mol)**

C14H13F4N3O2S:

isomer,ΔH relative to the lowest isomer listed (kcal/mol)
Cc1ccc2nc(CO[C@@H]3SC[C@@]3(F)C(F)(F)F)[nH]c2c1C(N)=O,0.0
Cc1ccc2nc(CO[C@@H]3SC[C@]3(F)C(F)(F)F)[nH]c2c1C(N)=O,0.1

C9H18BN3O6S:

isomer,ΔH relative to the lowest isomer listed (kcal/mol)
CO[C@@H](O)[C@H](OB(O)c1c[nH]nc1N(C)C)S(C)(=O)=O,0.0
CO[C@@H](O)[C@@H](OB(O)c1c[nH]nc1N(C)C)S(C)(=O)=O,1.2